Conformers (calculated, gas phase, atoms numbered as in the SMILES, hydrogens last, from a machine-learned potential, ±0.4 kJ/mol):

C=C[C@@H]1C=CCC[C@@H]1OC

| conformer | shape | ΔE (kJ/mol) |
| --- | --- | --- |
| 1 | C1-C2-C3-C4 10°; C7-C8-O9-C10 169° | 0.00 |
| 2 | C1-C2-C3-C4 -108°; C7-C8-O9-C10 171° | 0.17 |
| 3 | C1-C2-C3-C4 -119°; C7-C8-O9-C10 70° | 2.51 |
| 4 | C1-C2-C3-C4 6°; C7-C8-O9-C10 70° | 7.65 |
| 5 | C1-C2-C3-C4 134°; C7-C8-O9-C10 74° | 12.41 |

O=C(CCCl)Cc1ccc(Cl)cc1

| conformer | shape | ΔE (kJ/mol) |
| --- | --- | --- |
| 1 | O1-C2-C3-C4 -8°; C2-C3-C4-Cl5 178°; O1-C2-C6-C7 96°; C2-C6-C7-C8 114° | 0.00 |
| 2 | O1-C2-C3-C4 7°; C2-C3-C4-Cl5 180°; O1-C2-C6-C7 -100°; C2-C6-C7-C8 -107° | 0.05 |
| 3 | O1-C2-C3-C4 58°; C2-C3-C4-Cl5 67°; O1-C2-C6-C7 118°; C2-C6-C7-C8 111° | 1.39 |
| 4 | O1-C2-C3-C4 -56°; C2-C3-C4-Cl5 177°; O1-C2-C6-C7 107°; C2-C6-C7-C8 107° | 3.79 |
| 5 | O1-C2-C3-C4 -1°; C2-C3-C4-Cl5 179°; O1-C2-C6-C7 0°; C2-C6-C7-C8 90° | 4.61 |

FC(F)/C=C/C[SiH3]

| conformer | shape | ΔE (kJ/mol) |
| --- | --- | --- |
| 1 | F1-C2-C4-C5 -122°; C4-C5-C6-Si7 106° | 0.00 |
| 2 | F1-C2-C4-C5 -6°; C4-C5-C6-Si7 0° | 10.06 |